Bond strengths of CC(=O)OC1CCCCC1OC(C)=O (computed, gas phase, 298.15 K, from a machine-learned potential, ±0.6 kcal/mol)

bond	radicals formed	bond dissociation enthalpy (kcal/mol)
C-O	CC([O])=O + CC(=O)OC1[CH]CCCC1	91.5
C-C	[CH3] + CC(=O)OC1CCCCC1O[C]=O	93.9
C-H	[CH2]C(=O)OC1CCCCC1OC(C)=O + [H]	98.6
C-H	CC(=O)OC1C[CH]CCC1OC(C)=O + [H]	99.6
C-H	CC(=O)OC1[CH]CCCC1OC(C)=O + [H]	100.4
C-H	CC(=O)O[C]1CCCCC1OC(C)=O + [H]	101.2
C-O	C[C]=O + CC(=O)OC1CCCCC1[O]	101.6